## Electron affinities of radicals (computed, isolated molecules, 298.15 K, from a machine-learned potential, ±0.6 kcal/mol)

{"radical": "[CH2]C(=O)OC1CN(C(C)C)CCO1", "anion": "[CH2-]C(=O)OC1CN(C(C)C)CCO1", "electron_affinity_kcal_per_mol": 43.9}
{"radical": "[CH2]C(=O)OC1CN(C(N)=O)CCO1", "anion": "[CH2-]C(=O)OC1CN(C(N)=O)CCO1", "electron_affinity_kcal_per_mol": 55.1}
{"radical": "CC(=O)OC1CN(C([NH])=O)CCO1", "anion": "CC(=O)OC1CN(C([NH-])=O)CCO1", "electron_affinity_kcal_per_mol": 68.1}